Distorted molecules: calculated positions (Å) and forces (eV/Å, ±0.009); atoms in the order of the SMILES, hydrogens last

**C#C/C=N\OC(=O)CB(O)O**

Energy above the relaxed shape: 1.470 eV

{"atoms": ["C", "C", "C", "N", "O", "C", "O", "C", "B", "O", "O", "H", "H", "H", "H", "H", "H"],
 "positions": [[1.916, 1.046, -2.295], [2.33, 0.612, -1.248], [2.826, 0.127, -0.002], [2.123, -0.42, 0.921], [0.795, -0.532, 0.493], [-0.098, -0.773, 1.534], [0.275, -0.759, 2.912], [-1.45, -1.006, 0.942], [-2.012, 0.161, 0.019], [-1.256, 0.893, -0.838], [-3.351, 0.39, 0.079], [1.548, 1.427, -3.216], [3.878, 0.221, 0.226], [-1.381, -1.894, 0.306], [-2.141, -1.225, 1.751], [-0.322, 0.661, -0.813], [-3.619, 1.075, -0.538]],
 "forces": [[0.018, -0.024, 0.058], [-0.023, 0.026, -0.047], [-0.052, 0.015, -0.041], [0.279, -0.001, 0.072], [-0.718, -0.221, 1.351], [2.646, 0.218, 7.0], [-2.435, -0.061, -9.046], [0.245, -0.04, 0.691], [-0.092, 0.169, -0.04], [0.038, -0.04, 0.015], [0.083, -0.057, 0.003], [-0.002, 0.003, -0.011], [-0.015, -0.01, 0.022], [0.051, -0.019, 0.011], [-0.008, 0.009, -0.025], [-0.016, 0.034, -0.019], [0.0, -0.001, 0.005]]}

**CC(=O)N/C=N/CC=O**

Energy above the relaxed shape: 5.720 eV

{"atoms": ["C", "C", "O", "N", "C", "N", "C", "C", "O", "H", "H", "H", "H", "H", "H", "H", "H"],
 "positions": [[2.767, -1.429, -1.493], [1.276, -1.513, -0.897], [0.686, -2.421, -0.929], [1.013, -0.264, -0.276], [-0.276, -0.219, 0.412], [-0.644, 0.984, 0.947], [-1.846, 1.099, 1.589], [-2.61, 1.985, 1.056], [-3.803, 2.067, 0.985], [3.43, -1.441, -0.83], [2.763, -0.474, -2.09], [2.489, -2.206, -2.369], [1.439, 0.485, -0.248], [-0.869, -1.066, 0.232], [-2.509, 0.025, 1.487], [-1.691, 1.328, 2.497], [-2.144, 2.871, 0.4]],
 "forces": [[-9.469, 0.107, -8.71], [11.744, 12.838, 0.35], [-8.723, -11.12, -0.04], [-10.062, -10.369, 1.764], [1.551, 6.257, 0.19], [4.695, -4.636, -3.104], [0.708, -11.512, -1.905], [-4.991, 10.138, -7.247], [-1.74, -0.864, 0.915], [5.766, -0.984, 5.07], [0.408, -0.656, 0.822], [2.253, 1.002, 2.155], [5.958, 8.774, -0.186], [-0.924, -1.127, 0.376], [1.492, 2.488, 0.897], [1.002, 1.199, 7.186], [0.333, -1.538, 1.47]]}